# Bonds broken and formed, calculated (gas phase, 298.15 K, bond dissociation enthalpies in kJ/mol, ±1.8 kJ/mol)

CS(=O)CP + ClCl -> O=S(CP)CCl + Cl: ΔH -105.8 kJ/mol
  broken: C-H in CS(=O)CP 422.5, Cl-Cl in ClCl 242.0
  formed: C-Cl in O=S(CP)CCl 339.2, H-Cl in Cl 431.1